Bond lengths and angles (computed, gas phase, atoms numbered as in the SMILES, hydrogens last)

c1cncc(OCc2c[nH]nn2)c1

| bond | length (Å) |
| --- | --- |
| C1:C2 | 1.384 |
| C2:N3 | 1.339 |
| N3:C4 | 1.327 |
| C4:C5 | 1.398 |
| C5-O6 | 1.363 |
| O6-C7 | 1.422 |
| C7-C8 | 1.491 |
| C8:C9 | 1.372 |
| C9:N10 | 1.348 |
| N10:N11 | 1.340 |
| N11:N12 | 1.301 |
| C5:C13 | 1.388 |
| C13:C1 | 1.393 |
| N12:C8 | 1.363 |

| angle | value (degrees) |
| --- | --- |
| C2-C1-C13 | 119.7 |
| C1-C2-N3 | 123.0 |
| C2-N3-C4 | 117.5 |
| N3-C4-C5 | 123.6 |
| C4-C5-O6 | 115.5 |
| C4-C5-C13 | 118.8 |
| O6-C5-C13 | 125.7 |
| C5-O6-C7 | 117.3 |
| O6-C7-C8 | 112.9 |
| C7-C8-C9 | 130.0 |
| C7-C8-N12 | 121.7 |
| C9-C8-N12 | 108.3 |
| C8-C9-N10 | 103.8 |
| C9-N10-N11 | 111.8 |

c1cncc(Oc2cncc3cccnc23)c1

| bond | length (Å) |
| --- | --- |
| C1:C2 | 1.391 |
| C2:N3 | 1.334 |
| N3:C4 | 1.334 |
| C4:C5 | 1.390 |
| C5-O6 | 1.375 |
| O6-C7 | 1.369 |
| C7:C8 | 1.370 |
| C8:N9 | 1.359 |
| N9:C10 | 1.311 |
| C10:C11 | 1.417 |
| C11:C12 | 1.412 |
| C12:C13 | 1.368 |
| C13:C14 | 1.415 |
| C14:N15 | 1.314 |
| N15:C16 | 1.359 |
| C5:C17 | 1.385 |
| C17:C1 | 1.386 |
| C16:C7 | 1.419 |
| C16:C11 | 1.411 |

| angle | value (degrees) |
| --- | --- |
| C2-C1-C17 | 119.0 |
| C1-C2-N3 | 123.2 |
| C2-N3-C4 | 117.8 |
| N3-C4-C5 | 122.7 |
| C4-C5-O6 | 123.2 |
| C4-C5-C17 | 119.5 |
| O6-C5-C17 | 117.2 |
| C5-O6-C7 | 117.7 |
| O6-C7-C8 | 119.2 |
| O6-C7-C16 | 121.1 |
| C8-C7-C16 | 119.6 |
| C7-C8-N9 | 123.7 |
| C8-N9-C10 | 117.6 |
| N9-C10-C11 | 123.8 |